Bond dissociation enthalpy by substituent, computed (isolated molecules, 298.15 K, ±0.5 kcal/mol)

substituent: molecule | product | bond dissociation enthalpy (kcal/mol)
- H: CC(C)CC(=O)N(C)C | C[N]C(=O)CC(C)C + [CH3] | 88.2
- amino: CC(C)CC(=O)N(C)CN | CC(C)CC(=O)[N]CN + [CH3] | 88.6
- bromo: CC(C)CC(=O)N(C)CBr | CC(C)CC(=O)[N]CBr + [CH3] | 91.3
- fluoro: CC(C)CC(=O)N(C)CF | CC(C)CC(=O)[N]CF + [CH3] | 91.7
- methylsulfonyl: CC(C)CC(=O)N(C)CS(C)(=O)=O | CC(C)CC(=O)[N]CS(C)(=O)=O + [CH3] | 92.2

- isopropyl: CC(C)COc1ccccc1 | CC(C)COc1[c]cccc1 + [H] | 112.6
- benzyl: c1ccc(CCOc2ccccc2)cc1 | [c]1ccccc1OCCc1ccccc1 + [H] | 112.6
- hydroxymethyl: OCCOc1ccccc1 | OCCOc1[c]cccc1 + [H] | 112.6
- bromo: BrCOc1ccccc1 | BrCOc1[c]cccc1 + [H] | 112.8
- fluoro: FCOc1ccccc1 | FCOc1[c]cccc1 + [H] | 113.4